A distorted molecule, calculated positions (Å) and forces (eV/Å, ±0.009). Atoms in the order of the SMILES, hydrogens last

## CN(C)CNC(=O)[C@@H](N)CC#N

Energy above the relaxed shape: 0.18 eV

atom x y z Fx Fy Fz
C1 -2.64 1.08 -1.50 -0.02 -0.01 0.03
N2 -1.79 1.93 -0.70 0.02 0.01 0.03
C3 -2.07 1.78 0.72 0.00 0.02 -0.03
C4 -0.39 1.76 -1.01 -0.03 0.01 -0.02
N5 0.15 0.43 -0.73 -0.01 -0.02 -0.01
C6 0.80 0.14 0.41 0.00 0.00 0.00
O7 1.07 0.95 1.28 0.00 0.00 0.01
C8 1.18 -1.34 0.57 0.14 0.03 -0.06
N9 1.21 -2.03 -0.71 2.35 0.79 -1.62
C10 2.48 -1.42 1.39 0.01 0.00 0.01
C11 2.82 -2.82 1.65 -0.02 0.07 -0.01
N12 3.04 -3.94 1.81 0.02 -0.06 0.01
H13 -2.43 1.23 -2.56 0.00 0.00 -0.02
H14 -3.69 1.35 -1.32 0.02 -0.01 -0.01
H15 -2.53 0.01 -1.27 -0.01 0.01 -0.01
H16 -1.93 0.75 1.06 0.00 0.00 0.01
H17 -1.41 2.43 1.29 -0.01 -0.01 0.00
H18 -3.11 2.06 0.90 0.01 -0.01 0.00
H19 0.19 2.46 -0.42 0.00 0.00 0.00
H20 -0.24 1.96 -2.07 0.01 0.00 0.01
H21 -0.01 -0.35 -1.35 0.02 0.01 0.01
H22 0.38 -1.78 1.16 -0.02 -0.03 -0.01
H23 1.22 -3.03 -0.57 0.13 0.00 -0.04
H24 2.13 -1.77 -1.27 -2.59 -0.79 1.70
H25 2.36 -0.88 2.33 0.00 0.00 0.00
H26 3.30 -0.95 0.84 -0.02 0.00 0.00